Conformers (computed, gas phase, atoms numbered as in the SMILES, hydrogens last, machine-learned potential, ±0.1 kcal/mol)

**CS(=O)(=O)C[P@H]C(F)(F)F**

| conformer | shape | ΔE (kcal/mol) |
| --- | --- | --- |
| 1 | C1-S2-C5-P6 72°; S2-C5-P6-C7 178°; C5-P6-C7-F8 -170° | 0.00 |
| 2 | C1-S2-C5-P6 177°; S2-C5-P6-C7 161°; C5-P6-C7-F8 -172° | 0.84 |
| 3 | C1-S2-C5-P6 171°; S2-C5-P6-C7 147°; C5-P6-C7-F8 -172° | 0.92 |
| 4 | C1-S2-C5-P6 -75°; S2-C5-P6-C7 111°; C5-P6-C7-F8 71° | 1.00 |
| 5 | C1-S2-C5-P6 -94°; S2-C5-P6-C7 71°; C5-P6-C7-F8 51° | 1.89 |

**CS(=O)(=O)C[P@H]C(F)F**

| conformer | shape | ΔE (kcal/mol) |
| --- | --- | --- |
| 1 | C1-S2-C5-P6 -180°; S2-C5-P6-C7 72°; C5-P6-C7-F8 65° | 0.00 |
| 2 | C1-S2-C5-P6 -69°; S2-C5-P6-C7 -84°; C5-P6-C7-F8 -48° | 0.54 |
| 3 | C1-S2-C5-P6 168°; S2-C5-P6-C7 -86°; C5-P6-C7-F8 -44° | 1.15 |
| 4 | C1-S2-C5-P6 72°; S2-C5-P6-C7 71°; C5-P6-C7-F8 -175° | 1.44 |
| 5 | C1-S2-C5-P6 179°; S2-C5-P6-C7 162°; C5-P6-C7-F8 -49° | 2.41 |

**CS(=O)(=O)C[P@H]C1CCC1**

| conformer | shape | ΔE (kcal/mol) |
| --- | --- | --- |
| 1 | C1-S2-C5-P6 -67°; S2-C5-P6-C7 -84°; C5-P6-C7-C8 -156° | 0.00 |
| 2 | C1-S2-C5-P6 170°; S2-C5-P6-C7 56°; C5-P6-C7-C8 67° | 0.34 |
| 3 | C1-S2-C5-P6 167°; S2-C5-P6-C7 50°; C5-P6-C7-C8 173° | 0.79 |
| 4 | C1-S2-C5-P6 -67°; S2-C5-P6-C7 -85°; C5-P6-C7-C8 -58° | 0.85 |
| 5 | C1-S2-C5-P6 66°; S2-C5-P6-C7 177°; C5-P6-C7-C8 77° | 1.79 |

**CS(=O)(=O)C[P@H]CCO**

| conformer | shape | ΔE (kcal/mol) |
| --- | --- | --- |
| 1 | C1-S2-C5-P6 168°; S2-C5-P6-C7 44°; C5-P6-C7-C8 77°; P6-C7-C8-O9 -58°; C7-C8-O9-H20 -52°; hydrogen bond O9-H···O4 1.97 Å | 0.00 |
| 2 | C1-S2-C5-P6 -61°; S2-C5-P6-C7 -110°; C5-P6-C7-C8 76°; P6-C7-C8-O9 -75°; C7-C8-O9-H20 92°; hydrogen bond O9-H···O4 1.88 Å | 2.05 |
| 3 | C1-S2-C5-P6 176°; S2-C5-P6-C7 108°; C5-P6-C7-C8 -62°; P6-C7-C8-O9 70°; C7-C8-O9-H20 -95°; hydrogen bond O9-H···O4 1.87 Å | 2.20 |
| 4 | C1-S2-C5-P6 -179°; S2-C5-P6-C7 72°; C5-P6-C7-C8 89°; P6-C7-C8-O9 -62°; C7-C8-O9-H20 179° | 3.19 |
| 5 | C1-S2-C5-P6 171°; S2-C5-P6-C7 59°; C5-P6-C7-C8 -178°; P6-C7-C8-O9 -175°; C7-C8-O9-H20 -60° | 5.13 |

**CS(=O)(=O)[P@H]CC#N**

| conformer | shape | ΔE (kcal/mol) |
| --- | --- | --- |
| 1 | C1-S2-P5-C6 -92°; S2-P5-C6-C7 78° | 0.00 |
| 2 | C1-S2-P5-C6 74°; S2-P5-C6-C7 -66° | 0.80 |
| 3 | C1-S2-P5-C6 -176°; S2-P5-C6-C7 -167° | 1.75 |
| 4 | C1-S2-P5-C6 -166°; S2-P5-C6-C7 94° | 3.41 |
| 5 | C1-S2-P5-C6 -159°; S2-P5-C6-C7 -72° | 3.46 |

**CS(=O)(=O)[P@H]CCN**

| conformer | shape | ΔE (kcal/mol) |
| --- | --- | --- |
| 1 | C1-S2-P5-C6 -114°; S2-P5-C6-C7 94°; P5-C6-C7-N8 -56°; C6-C7-N8-H17 -179° | 0.00 |
| 2 | C1-S2-P5-C6 -179°; S2-P5-C6-C7 175°; P5-C6-C7-N8 52°; C6-C7-N8-H17 69° | 2.78 |
| 3 | C1-S2-P5-C6 38°; S2-P5-C6-C7 77°; P5-C6-C7-N8 -82°; C6-C7-N8-H17 78°; hydrogen bond N8-H···O4 2.12 Å | 3.07 |
| 4 | C1-S2-P5-C6 -159°; S2-P5-C6-C7 -65°; P5-C6-C7-N8 -63°; C6-C7-N8-H17 161° | 3.31 |
| 5 | C1-S2-P5-C6 -165°; S2-P5-C6-C7 -47°; P5-C6-C7-N8 -52°; C6-C7-N8-H17 -48° | 3.36 |